**Calculated geometry (isolated molecules, Å, at the energy minimum)**

35
C10H21N3O
H -0.76 -0.45 -2.17
H -0.93 2.58 0.23
H 0.48 -0.43 1.99
N 2.47 -2.26 1.86
N -1.71 0.70 0.81
H -3.92 2.00 0.32
H 0.90 -2.32 0.45
H 3.90 -3.20 -0.22
H -3.25 3.58 -0.07
C 1.17 -0.31 1.15
C -2.60 0.66 -1.89
H 2.26 -3.25 1.91
C -2.99 2.11 -1.61
H 4.21 -1.11 1.76
C 2.76 -1.53 -0.42
H -1.49 0.43 1.76
C 3.88 -2.11 1.48
H -2.75 0.47 -2.95
H -3.96 2.32 -2.08
H -2.27 2.76 -2.12
N 3.97 -2.22 0.03
H 2.98 -0.47 -0.59
H -1.93 2.58 1.67
H -3.25 -0.02 -1.34
H 4.50 -2.84 1.98
C -1.83 2.15 0.67
H -0.96 -1.04 0.07
C 1.72 -1.66 0.73
C -3.07 2.50 -0.14
C -1.13 0.37 -1.56
C -0.83 0.03 -0.10
H -0.52 1.24 -1.82
H 1.99 0.32 1.49
O 0.56 0.36 0.07
H 2.41 -1.94 -1.36

Structure: C1CCN[C@H](OC[C@H]2CNCN2)CC1